A relaxed molecule: computed positions (Å); atoms in the order of the SMILES, hydrogens last

O=[N+]([O-])[C@@H]1COOO1

Angles: O1–N2–O3 127°, O1–N2–C4 119°, O3–N2–C4 113°, N2–C4–C5 108°, N2–C4–O8 113°, C5–C4–O8 106°, C4–C5–O6 102°, C5–O6–O7 101°, O6–O7–O8 101°, C4–O8–O7 102°

atom x y z
O1 -0.496 -0.175 -2.270
N2 -0.508 0.558 -1.309
O3 -0.426 1.778 -1.308
C4 -0.629 -0.039 0.084
C5 0.683 0.242 0.850
O6 1.063 -1.051 1.281
O7 0.631 -1.844 0.180
O8 -0.760 -1.405 0.064
H9 -1.523 0.403 0.510
H10 0.540 0.851 1.736
H11 1.425 0.681 0.185